Distorted molecules, calculated positions (Å) and forces (kJ/mol/Å, ±0.9). Atoms in the order of the SMILES, hydrogens last

CN(O)C(=O)O

Energy above the relaxed shape: 91.8 kJ/mol

11
positions, forces
C 0.395 0.357 -1.322 173.3 225.9 -52.1
N -0.149 -0.401 -0.246 -385.7 -110.6 -724.2
O -1.561 -0.704 -0.621 301.3 58.3 -256.7
C -0.045 -0.214 0.970 51.9 -40.9 974.2
O -0.879 -0.562 1.869 138.0 99.1 -246.5
O 1.193 0.231 1.363 -26.6 21.2 -26.7
H 1.471 0.567 -1.003 -131.7 -26.7 -75.0
H -0.124 1.388 -1.450 62.4 -174.1 35.1
H 0.362 -0.163 -2.308 -2.3 9.6 110.9
H -1.918 -0.822 0.211 -146.0 -54.0 315.1
H 1.212 0.210 2.335 -34.8 -7.7 -53.9

C#CC/C=C/C=N/CC#N

Energy above the relaxed shape: 22.8 kJ/mol

18
positions, forces
C 1.418 -3.571 -0.966 12.6 -7.2 6.2
C 1.316 -2.544 -1.586 10.9 33.2 -7.5
C 1.199 -1.287 -2.332 -158.1 -23.0 56.1
C 0.486 -0.154 -1.547 121.8 -187.7 -74.4
C 0.081 -0.277 -0.284 -27.4 85.3 -43.0
C -0.565 0.853 0.357 2.5 -1.5 -54.5
N -1.008 0.767 1.539 4.5 28.6 70.6
C -1.625 1.972 2.068 9.5 -7.7 98.4
C -0.901 2.458 3.310 -265.3 -189.6 -470.9
N -0.351 2.864 4.198 208.7 152.0 346.8
H 1.580 -4.470 -0.425 -9.5 -1.4 0.0
H 2.157 -0.980 -2.680 83.5 41.5 -8.4
H 0.632 -1.517 -3.248 -2.0 24.3 20.5
H 0.408 0.731 -2.133 -30.6 74.3 -2.5
H 0.194 -1.177 0.275 9.9 -49.1 23.8
H -0.674 1.758 -0.263 5.4 -5.0 22.7
H -2.644 1.705 2.370 15.2 18.2 1.7
H -1.679 2.775 1.328 8.2 15.1 14.3

C=CC[C@@H](C=O)/C=C\C(C)=O

Energy above the relaxed shape: 119.4 kJ/mol

23
positions, forces
C 1.978 -2.329 -1.644 35.5 -603.8 -0.7
C 1.512 -1.185 -1.769 478.1 897.3 169.4
C 0.318 -0.514 -2.116 -263.5 -44.8 -82.9
C -0.317 0.310 -1.001 17.3 -6.6 14.8
C -1.620 0.955 -1.450 -0.5 -5.2 -11.6
O -2.089 0.815 -2.552 1.0 2.8 3.8
C -0.607 -0.523 0.215 -0.9 -1.6 -1.9
C -0.702 -0.108 1.487 1.8 0.7 -1.0
C -0.456 1.279 1.950 -0.7 3.3 1.1
C -0.275 1.451 3.435 0.4 3.5 -0.1
O -0.401 2.227 1.186 -0.8 -2.3 0.4
H 2.965 -2.652 -1.345 -9.1 36.9 -2.0
H 1.256 -3.097 -1.891 15.6 -78.5 2.9
H 2.411 -0.294 -1.463 -223.4 -208.9 -73.7
H -0.343 -1.340 -2.384 -78.0 23.8 -22.8
H 0.404 0.117 -3.002 21.1 -10.0 4.6
H 0.327 1.144 -0.707 4.1 -2.0 -1.0
H -2.118 1.567 -0.682 2.7 -0.8 0.3
H -0.774 -1.577 0.017 -0.1 0.9 1.0
H -0.915 -0.840 2.256 -0.6 -0.9 0.4
H -1.169 1.108 3.956 -1.1 -0.7 0.3
H -0.091 2.495 3.667 0.0 -1.9 -0.8
H 0.556 0.838 3.784 1.1 -1.1 -0.3

C=C[C@@H](N)N/C=C/OC(F)(F)F

Energy above the relaxed shape: 365.2 kJ/mol

21
positions, forces
C 1.635 1.431 -0.797 764.1 128.4 482.8
C 0.537 1.244 -1.334 -687.1 -116.6 -379.4
C -0.812 1.475 -0.529 264.4 -396.6 157.3
N -1.511 2.392 -1.237 -802.3 -231.4 65.1
N -1.661 0.269 -0.484 12.2 -248.5 47.9
C -1.285 -0.987 0.117 505.9 323.4 426.0
C -0.216 -1.041 1.144 -376.6 492.0 -593.4
O -0.037 -2.156 1.797 -346.2 55.3 197.4
C 1.082 -2.623 1.648 549.2 -940.9 -66.8
F 1.104 -3.782 2.400 -76.7 -13.1 5.8
F 2.210 -2.121 2.052 41.0 285.6 -55.3
F 1.322 -3.194 0.346 -41.0 197.7 133.4
H 1.710 1.719 0.356 -25.0 -53.4 -241.2
H 2.666 1.318 -1.255 -152.7 11.9 33.9
H 0.405 0.966 -2.480 15.7 53.8 249.5
H -0.574 1.680 0.587 -7.2 -4.5 -150.3
H -1.044 3.163 -1.213 321.7 600.2 -27.3
H -2.488 2.599 -0.688 287.5 -58.9 -178.3
H -2.034 0.007 -1.377 -26.9 62.3 -61.3
H -1.814 -1.883 0.033 -126.4 -79.5 -60.8
H 0.581 -0.263 1.212 -93.5 -67.2 15.2

c1c[nH]nn1

Energy above the relaxed shape: 202.4 kJ/mol

8
positions, forces
C 0.007 -0.468 -0.980 51.4 299.2 6.1
C -0.146 -0.651 0.368 2.0 50.4 76.9
N 0.022 0.587 0.879 -29.2 33.7 390.0
N 0.266 1.681 0.256 -14.5 -410.3 -624.8
N 0.255 0.851 -1.216 19.2 136.2 44.6
H -0.043 -1.184 -1.779 2.3 9.6 -11.5
H -0.348 -1.512 0.976 0.0 9.8 17.4
H -0.011 0.888 1.835 -31.5 -128.5 101.3

[N-]=[N+]=NCN

Energy above the relaxed shape: 274.1 kJ/mol

9
positions, forces
N 0.167 0.887 2.892 -107.7 -97.0 -462.6
N -0.109 0.510 1.773 448.4 699.1 1658.1
N -0.396 -0.015 0.863 -757.1 -663.8 -584.1
C 0.228 0.047 -0.277 447.9 -666.0 -500.1
N -0.350 -0.621 -1.486 -127.3 356.9 98.9
H 0.407 0.993 -0.458 135.7 457.0 -163.1
H 1.264 -0.582 -0.065 -175.7 168.3 -90.5
H -0.295 -1.631 -1.388 -112.8 44.4 -17.4
H -1.278 -0.022 -1.734 248.7 -298.8 60.8

C=C=COC

Energy above the relaxed shape: 220.8 kJ/mol

11
positions, forces
C 0.354 0.681 1.945 -532.7 -868.0 193.0
C 0.478 -0.074 0.938 258.6 -311.4 -686.0
C 0.922 -0.799 -0.233 -266.3 371.4 430.1
O 0.277 -0.820 -1.418 -3.7 55.3 15.9
C -0.848 0.100 -1.519 -242.6 -720.4 -20.9
H 0.626 1.523 2.227 259.2 726.2 199.1
H -0.356 0.017 2.701 153.2 217.7 -100.3
H 1.790 -1.361 -0.064 84.7 -93.9 -50.8
H -1.226 -0.153 -2.538 32.3 128.8 79.8
H -1.669 -0.300 -0.769 121.6 35.2 -132.7
H -0.699 0.983 -1.117 135.7 459.0 73.0

CSCC(=O)O[C@@H](C)C[N+](=O)[O-]

Energy above the relaxed shape: 156.7 kJ/mol

23
positions, forces
C 0.617 -2.720 -2.584 6.1 49.6 -26.2
S 0.678 -2.879 -0.768 86.2 32.7 -57.4
C 1.741 -1.379 -0.483 -88.3 -187.9 430.7
C 0.838 -0.230 -0.533 33.5 131.8 44.6
O 0.676 0.417 -1.530 -51.4 29.3 -91.6
O 0.299 0.116 0.657 -99.7 -5.7 -59.0
C -0.790 1.194 0.546 673.3 37.2 152.9
C -1.974 0.680 0.068 -526.6 -185.6 14.4
C -0.779 1.656 1.978 -98.8 17.9 -103.0
N 0.457 2.138 2.461 638.7 320.9 92.6
O 0.895 1.858 3.630 -192.6 9.9 -286.6
O 1.166 2.961 1.706 -274.6 -267.4 183.8
H 1.611 -2.726 -3.106 -79.3 -9.0 76.4
H -0.008 -3.518 -2.979 9.0 -8.1 10.0
H 0.108 -1.767 -2.778 25.7 -23.6 -21.9
H 2.520 -1.348 -1.179 104.8 13.4 -87.0
H 2.105 -1.508 0.655 -48.2 24.6 -260.8
H -0.282 1.967 -0.047 -60.1 -17.0 -8.6
H -2.707 1.480 0.091 -30.3 30.1 9.7
H -2.450 -0.136 0.708 89.5 87.7 -66.1
H -2.024 0.362 -0.944 61.7 -39.4 -82.2
H -1.067 0.934 2.662 -74.9 -147.8 105.3
H -1.425 2.485 2.024 -103.6 106.3 30.0